Enthalpies of isomers, calculated (gas phase, 298.15 K)

C5H8O3 (±0.18 kcal/mol):

isomer,ΔH relative to the lowest isomer listed (kcal/mol)
O=C/C=C/[C@@H](O)CO,0.0
O=C/C=C\[C@@H](O)CO,1.1

C8H12N2O (±0.2 kcal/mol):

isomer,ΔH relative to the lowest isomer listed (kcal/mol)
N#C[C@H]1CC[C@@H](/C=N/O)CC1,0.0
N#C[C@H]1CC[C@H](/C=N/O)CC1,0.3
N#C[C@H]1CC[C@H](/C=N\O)CC1,1.1
N#C[C@H]1CC[C@@H](/C=N\O)CC1,1.8

C6H11NO3 (±0.5 kcal/mol):

isomer,ΔH relative to the lowest isomer listed (kcal/mol)
NC[C@@H](O)CC(=O)CC=O,0.0
COC(CO)(CC#N)OC,15.8
COCC(C#N)(OC)OC,34.4

C10H13N3O (±0.2 kcal/mol):

isomer,ΔH relative to the lowest isomer listed (kcal/mol)
CN(C)[C@@H]1C(=O)N[C@H]1c1ccncc1,0.0
CN(C)[C@@H]1C(=O)N[C@@H]1c1ccncc1,0.8

C11H18ClNO (±0.6 kcal/mol):

isomer,ΔH relative to the lowest isomer listed (kcal/mol)
CO[C@@H]1CC[C@@]2(Cl)CC[C@@H]3CC[C@@]32N1,0.0
C=CN1C[C@@H](C)C[C@@H]2[C@H]1COC[C@@H]2Cl,1.9

C9H12O2 (±0.5 kcal/mol):

isomer,ΔH relative to the lowest isomer listed (kcal/mol)
Cc1ccc(COCO)cc1,0.0
Cc1cccc(OCCO)c1,1.8
CC(=O)OC=C=CC1CCC1,45.1